Calculated effects of one substituent (gas phase, 298.15 K, ±0.02 eV)

Deprotonation enthalpy:

substituent: molecule; product; deprotonation enthalpy (eV)
acetamido: C#CCC(O)NC(C)=O; C#CCC([O-])NC(C)=O; 15.486
4-chlorophenyl: C#CCC(O)c1ccc(Cl)cc1; C#CCC([O-])c1ccc(Cl)cc1; 15.563
hydroxy: C#CCC(O)O; C#CCC([O-])O; 15.599
silyl: C#CCC(O)[SiH3]; C#CCC([O-])[SiH3]; 15.724
2-furyl: C#CCC(O)c1ccco1; C#CCC([O-])c1ccco1; 15.784
propargyl: C#CCC(O)CC#C; C#CCC([O-])CC#C; 15.865
vinyl: C#CCC(O)C=C; C#CCC([O-])C=C; 15.877
aminomethyl: C#CCC(O)CN; C#CCC([O-])CN; 15.883
trimethylsilyl: C#CCC(O)[Si](C)(C)C; C#CCC([O-])[Si](C)(C)C; 15.885
methyl: C#CCC(C)O; C#CCC(C)[O-]; 16.073

Proton affinity:

substituent: molecule; product; proton affinity (eV)
cyano: N#Cc1ccc(Cl)nn1; N#Cc1ccc(Cl)[nH+]n1; 8.739
chloro: Clc1ccc(Cl)nn1; Clc1ccc(Cl)[nH+]n1; 9.063
carbamoyl: NC(=O)c1ccc(Cl)nn1; NC(=O)c1ccc(Cl)[nH+]n1; 9.080
acetyl: CC(=O)c1ccc(Cl)nn1; CC(=O)c1ccc(Cl)[nH+]n1; 9.124
ethynyl: C#Cc1ccc(Cl)nn1; C#Cc1ccc(Cl)[nH+]n1; 9.244
hydroxy: Oc1ccc(Cl)nn1; Oc1ccc(Cl)[nH+]n1; 9.246
acetoxy: CC(=O)Oc1ccc(Cl)nn1; CC(=O)Oc1ccc(Cl)[nH+]n1; 9.319
methylthio: CSc1ccc(Cl)nn1; CSc1ccc(Cl)[nH+]n1; 9.444
isopropyl: CC(C)c1ccc(Cl)nn1; CC(C)c1ccc(Cl)[nH+]n1; 9.504
benzyl: Clc1ccc(Cc2ccccc2)nn1; Clc1ccc(Cc2ccccc2)n[nH+]1; 9.523
tert-butyl: CC(C)(C)c1ccc(Cl)nn1; CC(C)(C)c1ccc(Cl)[nH+]n1; 9.533
dimethylamino: CN(C)c1ccc(Cl)nn1; CN(C)c1ccc(Cl)[nH+]n1; 9.817